# Conformers, computed (gas phase, atoms numbered as in the SMILES, hydrogens last, ±0.1 kcal/mol)

## C#C[C@@H]1C[N@@]1NC(C)=O

conformer  shape                                ΔE (kcal/mol)
1          C4-N5-N6-C7 -73°; N5-N6-C7-C8 -161°  0.00
2          C4-N5-N6-C7 164°; N5-N6-C7-C8 -26°   0.12
3          C4-N5-N6-C7 139°; N5-N6-C7-C8 161°   0.69
4          C4-N5-N6-C7 -98°; N5-N6-C7-C8 26°    0.89

## C#C[C@@H]1C[N@]1NC(C)=O

conformer  shape                               ΔE (kcal/mol)
1          C4-N5-N6-C7 167°; N5-N6-C7-C8 -18°  0.00
2          C4-N5-N6-C7 163°; N5-N6-C7-C8 -18°  0.02
3          C4-N5-N6-C7 72°; N5-N6-C7-C8 165°   0.74